Reaction thermochemistry, computed (gas phase, 298.15 K, machine-learned potential, ±3 kJ/mol)

reaction: type; ΔH (kJ/mol); ΔG (kJ/mol); log10 K
CC(CCl)CNC(=O)NCC(C)(C)C + hydrogen chloride (Cl) = CC(C)CNC(=O)NCC(C)(C)C + chlorine (ClCl): reverse of the chlorination of a saturated carbon; 126; 121; -21.3
acetamide (CC(N)=O) + CNC(=O)NCC(C)C = CC(C)CNC(=O)NCC(N)=O + methane (C): reverse of the exchange of groups with methane; -27; -9; 1.5
formaldehyde (C=O) + CCNC(=O)NCC(C)C = CC(C)CNC(=O)NCC=O + methane (C): reverse of the exchange of groups with methane; -48; -43; 7.5